Calculated geometry (isolated molecules, Å, at the energy minimum)

**COC(=O)[C@@]12CCC[C@H]1CCC2, C10H16O2**

28
COC(=O)[C@@]12CCC[C@H]1CCC2
H 0.3953 -0.4322 2.6652
H -3.2074 -2.0062 0.4051
H 0.4243 -1.5169 -2.3938
C 0.5202 1.6486 1.9366
H 0.8376 -2.3672 -0.2178
C 0.2043 2.0984 0.4822
C -1.0392 -0.5455 0.4773
O -1.8096 -0.0559 1.2676
H 1.0214 1.2394 -2.4903
O -1.4510 -1.3716 -0.5028
H 1.8923 1.0438 -0.2264
C 1.2132 -1.3555 -0.3487
C 0.4604 -0.3051 0.4695
H -3.0358 -2.2788 -1.3525
H 2.2578 -1.3416 -0.0352
C 0.8015 0.9673 -0.3314
H -3.3855 -0.6475 -0.7133
C -2.8654 -1.5857 -0.5366
C 1.0858 -0.8678 -1.8257
H -0.8724 2.1666 0.3284
H -0.3375 1.8104 2.5833
H -0.5389 0.5971 -1.9860
H 0.6407 3.0672 0.2451
H 2.0600 -0.8877 -2.3124
H 1.3549 2.2180 2.3441
C 0.5309 0.5837 -1.7729
C 0.8824 0.1331 1.8739
H 1.9598 -0.0084 1.9675

Rotational constants (GHz): 1.254, 0.985, 0.735

**COC(=O)[C@@]12CCC[C@@H]1CCC2, C10H16O2**

28
COC(=O)[C@@]12CCC[C@@H]1CCC2
H 0.1716 1.5865 -0.6584
C 2.2691 -0.4727 -0.7603
C -0.7757 -0.7690 1.3421
C -0.9207 -0.6166 -1.1889
C -2.8595 0.1821 -2.2190
H 1.5548 -1.7313 0.8296
H -1.8273 -0.5059 1.2330
C 2.0653 0.8098 0.0399
C 0.0489 1.4609 1.5123
H 2.4945 0.6833 1.0380
H -0.7080 0.3305 3.2402
C 1.2188 -1.3977 -0.1552
C 0.5403 0.9575 0.1515
H -3.6593 0.8752 -1.9833
H -0.7141 -1.8169 1.6354
H 2.0430 -0.3021 -1.8149
H 3.2817 -0.8679 -0.6926
H 0.8597 -0.1977 2.6381
H -0.9214 1.9482 1.4033
C -0.1179 0.1862 2.3367
O -0.7259 -1.3054 -2.1596
C -0.0218 -0.5096 0.0212
H -3.2532 -0.8172 -2.3855
H -2.3229 0.5027 -3.1084
O -1.9915 0.1950 -1.0823
H 1.0028 -2.2740 -0.7617
H 2.5302 1.6871 -0.4082
H 0.7385 2.1790 1.9567

Rotational constants (GHz): 1.365, 0.835, 0.672